## Bond strengths of CC(=O)Nc1ccnc(N(C)C)n1 (calculated, isolated molecules, 298.15 K, from a machine-learned potential, ±0.6 kcal/mol)

bond: radicals formed; bond dissociation enthalpy (kcal/mol)
C-H: CC(=O)Nc1[c]cnc(N(C)C)n1 + [H] (hydrogen atom); 116.6
C-N: CC([NH])=O + CN(C)c1n[c]ccn1; 110.4
C-H: CC(=O)Nc1c[c]nc(N(C)C)n1 + [H] (hydrogen atom); 106.7
N-H: CC(=O)[N]c1ccnc(N(C)C)n1 + [H] (hydrogen atom); 104.4
C-N: CC(=O)Nc1ccn[c]n1 + C[N]C; 102.7
C-H: [CH2]C(=O)Nc1ccnc(N(C)C)n1 + [H] (hydrogen atom); 97.9
C-H: [CH2]N(C)c1nccc(NC(C)=O)n1 + [H] (hydrogen atom); 91.1
C-N: C[C]=O (acetyl radical) + CN(C)c1nccc([NH])n1; 90.3
C-C: [CH3] (methyl radical) + CN(C)c1nccc(N[C]=O)n1; 88.5
C-N: C[N]c1nccc(NC(C)=O)n1 + [CH3] (methyl radical); 82.4